Isomers, computed (gas phase, 298.15 K)

C8H13NO (±0.2 kcal/mol)

| isomer | enthalpy above the lowest of these (kcal/mol) |
| --- | --- |
| N#CC[C@H]1CC[C@H](O)CC1 | 0.0 |
| N#CC[C@H]1CC[C@@H](O)CC1 | 0.0 |

C14H16F3P (±0.3 kcal/mol)

| isomer | enthalpy above the lowest of these (kcal/mol) |
| --- | --- |
| CP(C)/C=C\[C@@H]1C[C@@H]1c1ccc(C(F)(F)F)cc1 | 1.1 |
| CP(C)/C=C/[C@@H]1C[C@@H]1c1ccc(C(F)(F)F)cc1 | 0.4 |
| CP(C)/C=C/[C@@H]1C[C@H]1c1ccc(C(F)(F)F)cc1 | 0.2 |
| CP(C)/C=C\[C@@H]1C[C@H]1c1ccc(C(F)(F)F)cc1 | 0.0 |

C7H7FO2 (±0.2 kcal/mol)

| isomer | enthalpy above the lowest of these (kcal/mol) |
| --- | --- |
| CC#CC(=O)/C=C\[C@@H](O)F | 1.6 |
| CC#CC(=O)/C=C/[C@@H](O)F | 0.0 |

C10H11NO3S (±0.7 kcal/mol)

| isomer | enthalpy above the lowest of these (kcal/mol) |
| --- | --- |
| CSCO/C=C\c1ccc([N+](=O)[O-])cc1 | 102.2 |
| C[S@@](=O)/C=N/C(=O)COc1ccccc1 | 64.6 |
| CC(=O)C/C=N\OC(=O)Cc1cccs1 | 59.6 |
| C=CCNS(=O)(=O)c1cccc(C=O)c1 | 48.8 |
| CS(=O)(=O)CC(=O)/N=C/c1ccccc1 | 32.5 |
| CS(=O)(=O)c1cc2cccc(CO)c2[nH]1 | 26.5 |
| C=Cc1ccc(C(N)=O)c(S(C)(=O)=O)c1 | 25.7 |
| CS(=O)(=O)c1cccc2cc(CO)[nH]c12 | 22.7 |
| COC(=O)[C@@H](S)NC(=O)c1ccccc1 | 7.5 |
| CSCOC(=O)c1cccc(C(N)=O)c1 | 2.0 |
| CC(=O)OCNC(=O)c1cccc(S)c1 | 0.1 |
| CS[C@@H](NC(=O)c1ccccc1)C(=O)O | 0.0 |

C7H12O3 (±0.2 kcal/mol)

| isomer | enthalpy above the lowest of these (kcal/mol) |
| --- | --- |
| CC[C@@H]1C[C@H](OC)OC1=O | 0.8 |
| CC[C@@H]1C[C@@H](OC)OC1=O | 0.0 |

C15H15NO (±0.7 kcal/mol)

| isomer | enthalpy above the lowest of these (kcal/mol) |
| --- | --- |
| C=CC[C@@H](/C=C/c1ccc(C#N)cc1)OC=C | 27.1 |
| N#Cc1ccc(/C=C/C(=O)CC2CCC2)cc1 | 8.8 |
| c1ccc(O[C@@H]2CC[C@H]2c2ccncc2)cc1 | 1.7 |
| Nc1ccc([C@@H]2C[C@H]2Oc2ccccc2)cc1 | 0.0 |

C10H12O (±0.2 kcal/mol)

| isomer | enthalpy above the lowest of these (kcal/mol) |
| --- | --- |
| C#CC/C=C/C=C\C=C/OC | 3.2 |
| C#CC/C=C/C=C/C=C\OC | 1.3 |
| C#CC/C=C/C=C\C=C\OC | 0.9 |
| C#CC/C=C/C=C/C=C/OC | 0.0 |

C11H22ClNO3Si (±0.3 kcal/mol)

| isomer | enthalpy above the lowest of these (kcal/mol) |
| --- | --- |
| CO[C@@]1(C)C[C@@](C(=O)O)([Si](C)(C)C)CN[C@@H]1Cl | 4.4 |
| CO[C@@]1(C)C[C@](C(=O)O)([Si](C)(C)C)CN[C@H]1Cl | 1.2 |
| CO[C@@]1(C)C[C@@](C(=O)O)([Si](C)(C)C)CN[C@H]1Cl | 0.2 |
| CO[C@@]1(C)C[C@](C(=O)O)([Si](C)(C)C)CN[C@@H]1Cl | 0.0 |